**Calculated conformers (gas phase, atoms numbered as in the SMILES, hydrogens last, machine-learned potential, ±0.1 kcal/mol)**

**NC[C@@H]1C=CCC[C@@H]1N**

conformer: shape, relative energy (kcal/mol)
- 1: H10-N1-C2-C3 -77°; N1-C2-C3-C4 177°; C7-C8-N9-H22 52°, 0.00
- 2: H10-N1-C2-C3 -64°; N1-C2-C3-C4 176°; C7-C8-N9-H22 -66°, 0.50
- 3: H10-N1-C2-C3 -177°; N1-C2-C3-C4 69°; C7-C8-N9-H22 -52°, 0.66
- 4: H10-N1-C2-C3 173°; N1-C2-C3-C4 -65°; C7-C8-N9-H22 -63°, 1.22
- 5: H10-N1-C2-C3 -170°; N1-C2-C3-C4 -58°; C7-C8-N9-H22 178°, 1.74

**NC[C@@H]1C=CCC[C@@H]1c1cccs1**

- 1: H14-N1-C2-C3 -179°; N1-C2-C3-C4 63°; C7-C8-C9-C10 -37°, 0.00
- 2: H14-N1-C2-C3 52°; N1-C2-C3-C4 -179°; C7-C8-C9-C10 107°, 0.13
- 3: H14-N1-C2-C3 174°; N1-C2-C3-C4 -65°; C7-C8-C9-C10 -74°, 0.60
- 4: H14-N1-C2-C3 -169°; N1-C2-C3-C4 -55°; C7-C8-C9-C10 156°, 0.68
- 5: H14-N1-C2-C3 -47°; N1-C2-C3-C4 64°; C7-C8-C9-C10 -19°, 0.77

**NC[C@@H]1CCC=C[C@@H]1C(F)(F)F**

- 1: H13-N1-C2-C3 157°; N1-C2-C3-C4 -173°; C7-C8-C9-F10 167°, 0.00
- 2: H13-N1-C2-C3 77°; N1-C2-C3-C4 -56°; C7-C8-C9-F10 -54°, 0.31
- 3: H13-N1-C2-C3 79°; N1-C2-C3-C4 -172°; C7-C8-C9-F10 169°, 0.86
- 4: H13-N1-C2-C3 69°; N1-C2-C3-C4 61°; C7-C8-C9-F10 -178°, 1.72
- 5: H13-N1-C2-C3 81°; N1-C2-C3-C4 44°; C7-C8-C9-F10 168°, 2.21